## Conformers (computed, isolated molecules, atoms numbered as in the SMILES, hydrogens last, machine-learned potential, ±0.1 kcal/mol)

### C=CO[C@@H](N)/C=C\C(C)(C)C

conformer: shape, relative energy (kcal/mol)
1: C1-C2-O3-C4 4°; C2-O3-C4-N5 164°; O3-C4-N5-H16 69°; O3-C4-C6-C7 169°; C6-C7-C8-C9 -22°, 0.00
2: C1-C2-O3-C4 4°; C2-O3-C4-N5 73°; O3-C4-N5-H16 -57°; O3-C4-C6-C7 67°; C6-C7-C8-C9 147°, 0.46
3: C1-C2-O3-C4 1°; C2-O3-C4-N5 75°; O3-C4-N5-H16 67°; O3-C4-C6-C7 121°; C6-C7-C8-C9 61°, 0.81
4: C1-C2-O3-C4 6°; C2-O3-C4-N5 164°; O3-C4-N5-H16 69°; O3-C4-C6-C7 151°; C6-C7-C8-C9 -68°, 1.20
5: C1-C2-O3-C4 165°; C2-O3-C4-N5 166°; O3-C4-N5-H16 -49°; O3-C4-C6-C7 160°; C6-C7-C8-C9 107°, 1.62

### C=CO[C@@H](N)/C=C\C(F)(F)F

1: C1-C2-O3-C4 4°; C2-O3-C4-N5 161°; O3-C4-N5-H16 -59°; O3-C4-C6-C7 140°; C6-C7-C8-F9 -108°, 0.00
2: C1-C2-O3-C4 2°; C2-O3-C4-N5 76°; O3-C4-N5-H16 -63°; O3-C4-C6-C7 116°; C6-C7-C8-F9 -59°, 0.01
3: C1-C2-O3-C4 167°; C2-O3-C4-N5 164°; O3-C4-N5-H16 58°; O3-C4-C6-C7 113°; C6-C7-C8-F9 -12°, 0.94
4: C1-C2-O3-C4 5°; C2-O3-C4-N5 162°; O3-C4-N5-H16 61°; O3-C4-C6-C7 -37°; C6-C7-C8-F9 -160°, 0.98
5: C1-C2-O3-C4 -158°; C2-O3-C4-N5 75°; O3-C4-N5-H16 -64°; O3-C4-C6-C7 141°; C6-C7-C8-F9 -106°, 1.46

19
C=CO[C@@H](N)/C=C\C(F)(F)F conformer 1, 0.00 kcal/mol
C 1.085 1.075 -1.801
C 2.032 0.404 -1.144
O 1.887 -0.507 -0.147
C 0.543 -0.871 0.220
N 0.556 -2.104 0.936
C -0.004 0.215 1.106
C -1.218 0.758 1.132
C -2.376 0.437 0.247
F -2.606 1.439 -0.618
F -2.225 -0.674 -0.475
F -3.490 0.291 0.974
H 0.030 0.994 -1.597
H 1.395 1.747 -2.584
H 3.080 0.535 -1.374
H -0.030 -0.999 -0.694
H 0.961 -2.835 0.367
H 1.106 -2.024 1.781
H 0.721 0.585 1.823
H -1.445 1.535 1.848

19
C=CO[C@@H](N)/C=C\C(F)(F)F conformer 2, 0.01 kcal/mol
C -1.525 2.268 0.583
C -1.367 1.290 1.476
O -0.497 0.250 1.447
C 0.409 0.205 0.331
N 1.492 1.134 0.416
C 0.952 -1.191 0.349
C 0.785 -2.113 -0.594
C -0.006 -1.895 -1.847
F -1.283 -1.573 -1.598
F 0.495 -0.912 -2.609
F -0.016 -3.005 -2.592
H -0.954 2.359 -0.328
H -2.289 3.005 0.770
H -1.974 1.241 2.369
H -0.156 0.402 -0.577
H 1.162 2.088 0.411
H 2.019 0.989 1.267
H 1.531 -1.446 1.228
H 1.220 -3.096 -0.501

19
C=CO[C@@H](N)/C=C\C(F)(F)F conformer 3, 0.94 kcal/mol
C -0.423 3.011 0.673
C -0.634 1.728 0.398
O -0.563 1.243 -0.875
C -0.518 -0.195 -0.977
N -0.814 -0.597 -2.310
C 0.876 -0.636 -0.637
C 1.328 -1.339 0.399
C 0.556 -1.931 1.531
F -0.710 -1.509 1.626
F 1.151 -1.641 2.696
F 0.517 -3.267 1.438
H -0.153 3.715 -0.099
H -0.534 3.358 1.687
H -0.900 1.007 1.163
H -1.265 -0.613 -0.308
H -0.166 -0.176 -2.962
H -1.747 -0.307 -2.567
H 1.615 -0.296 -1.354
H 2.385 -1.556 0.475

19
C=CO[C@@H](N)/C=C\C(F)(F)F conformer 4, 0.98 kcal/mol
C 1.670 1.802 0.528
C 1.375 0.708 1.231
O 0.897 -0.478 0.776
C 0.781 -0.623 -0.643
N 0.677 -1.997 -1.007
C -0.398 0.137 -1.200
C -1.601 0.315 -0.657
C -2.095 -0.218 0.653
F -3.436 -0.211 0.656
F -1.717 -1.481 0.885
F -1.704 0.515 1.699
H 1.530 1.891 -0.537
H 2.059 2.657 1.058
H 1.500 0.672 2.303
H 1.695 -0.220 -1.086
H -0.145 -2.412 -0.592
H 1.490 -2.510 -0.698
H -0.234 0.568 -2.179
H -2.346 0.887 -1.190

### C=CO[C@@H](N)/C=C/[C@@H]1CO1

1: C1-C2-O3-C4 2°; C2-O3-C4-N5 75°; O3-C4-N5-H15 63°; O3-C4-C6-C7 121°; C6-C7-C8-C9 -150°, 0.00
2: C1-C2-O3-C4 -156°; C2-O3-C4-N5 74°; O3-C4-N5-H15 -59°; O3-C4-C6-C7 3°; C6-C7-C8-C9 70°, 0.41
3: C1-C2-O3-C4 -7°; C2-O3-C4-N5 -65°; O3-C4-N5-H15 62°; O3-C4-C6-C7 -153°; C6-C7-C8-C9 69°, 1.55
4: C1-C2-O3-C4 171°; C2-O3-C4-N5 64°; O3-C4-N5-H15 -161°; O3-C4-C6-C7 -4°; C6-C7-C8-C9 -152°, 2.20
5: C1-C2-O3-C4 176°; C2-O3-C4-N5 65°; O3-C4-N5-H15 -174°; O3-C4-C6-C7 125°; C6-C7-C8-C9 68°, 2.47